**Bird cut from zinc sulfide, Zn11S11, heated, 1.5 ps at each temperature, calculated**

| temperature (K) | bonds left from before heating | pieces | outcome |
| --- | --- | --- | --- |
| 300 | 100% | 1 | bends but holds |
| 700 | 100% | 1 | bends but holds |
| 1100 | 90% | 1 | bends but holds |
| 1600 | 81% | 1 | rearranges |
| 2200 | 55% | 1 | loses its order and draws into a ball |


**Boat cut from calcium oxide, Ca16O16, heated, 1.5 ps at each temperature**

temperature (K),bonds left from before heating,pieces,outcome
300,100%,1,bends but holds
700,100%,1,bends but holds
1100,97%,1,holds its shape
1600,92%,1,bends but holds
2200,92%,1,bends but holds

Relaxed (Å):
Ca -6.19 -0.96 3.28
O -6.42 0.98 3.57
Ca -4.46 -0.31 -0.15
O -4.59 -1.06 1.91
O -4.77 1.76 0.14
Ca -5.04 2.01 2.31
O -2.29 -0.05 0.04
Ca -2.50 -0.30 2.27
Ca -2.60 2.23 0.24
O -2.80 1.90 2.46
Ca -0.07 0.22 0.28
O -0.21 -0.13 2.62
Ca 0.08 -0.29 4.91
O -0.08 -0.42 7.08
Ca -0.50 1.71 7.24
O -0.40 2.42 0.54
Ca -0.59 2.30 2.93
O -0.28 1.90 5.11
Ca 2.02 2.49 5.31
O 1.59 1.99 7.48
O 2.13 0.55 0.37
Ca 2.13 0.33 2.64
O 2.39 -0.02 5.07
Ca 2.00 -0.06 7.34
Ca 1.77 2.86 0.58
O 1.81 2.60 2.86
O 4.23 2.54 4.91
Ca 4.28 0.93 0.35
O 4.41 0.64 2.52
Ca 4.56 0.51 4.67
O 3.98 3.00 0.56
Ca 4.09 3.00 2.77


**Spider cut from copper, Cu60**

Root-mean-square spreads of the atoms along three axes (Å): as cut 4.8 × 4.5 × 1.8, relaxed 3.0 × 2.5 × 1.8

Energy released: 51.6 eV, error not measured